Conformers (calculated, gas phase, atoms numbered as in the SMILES, hydrogens last, from a machine-learned potential, ±0.004 eV)

NS(=O)(=O)[C@@H]1CC[C@]2(C(F)F)CS[C@@H]2NC1:

conformer: shape | relative energy (eV)
- 1: H17-N1-S2-O3 -131°; N1-S2-C5-C6 -174°; C7-C8-C9-F10 -60° | 0.000
- 2: H17-N1-S2-O3 -2°; N1-S2-C5-C6 -61°; C7-C8-C9-F10 58° | 0.001
- 3: H17-N1-S2-O3 -130°; N1-S2-C5-C6 -177°; C7-C8-C9-F10 -178° | 0.042
- 4: H17-N1-S2-O3 -6°; N1-S2-C5-C6 -177°; C7-C8-C9-F10 67° | 0.085
- 5: H17-N1-S2-O3 -6°; N1-S2-C5-C6 60°; C7-C8-C9-F10 -53° | 0.110

NS(=O)(=O)[C@@H]1CC[C@@]2(/C=N/O)CCCC[C@@H]2C1:

- 1: H18-N1-S2-O3 2°; N1-S2-C5-C6 64°; C7-C8-C9-N10 -120°; C9-N10-O11-H26 180°; S2 on C5 equatorial; C9 on C8 axial; C12 on C8 equatorial; C15 on C16 equatorial; C7 on C8 equatorial; C9 on C8 axial; C17 on C16 equatorial | 0.000
- 2: H18-N1-S2-O3 131°; N1-S2-C5-C6 63°; C7-C8-C9-N10 23°; C9-N10-O11-H26 180°; S2 on C5 equatorial; C9 on C8 axial; C12 on C8 equatorial; C15 on C16 equatorial; C7 on C8 equatorial; C9 on C8 axial; C17 on C16 equatorial | 0.003
- 3: H18-N1-S2-O3 3°; N1-S2-C5-C6 -174°; C7-C8-C9-N10 22°; C9-N10-O11-H26 177°; S2 on C5 equatorial; C9 on C8 axial; C12 on C8 equatorial; C15 on C16 equatorial; C7 on C8 equatorial; C9 on C8 axial; C17 on C16 equatorial | 0.022
- 4: H18-N1-S2-O3 127°; N1-S2-C5-C6 -60°; C7-C8-C9-N10 60°; C9-N10-O11-H26 180°; S2 on C5 equatorial; C9 on C8 axial; C12 on C8 equatorial; C15 on C16 equatorial; C7 on C8 equatorial; C9 on C8 axial; C17 on C16 equatorial | 0.027
- 5: H18-N1-S2-O3 -3°; N1-S2-C5-C6 -176°; C7-C8-C9-N10 73°; C9-N10-O11-H26 179°; S2 on C5 equatorial; C9 on C8 axial; C12 on C8 equatorial; C15 on C16 equatorial; C7 on C8 equatorial; C9 on C8 axial; C17 on C16 equatorial | 0.031

NS(=O)(=O)[C@@H]1CC[C@@]2(SC[C@@H]3CCCSCC3)SCS[C@@H]2S1:

- 1: H23-N1-S2-O3 119°; N1-S2-C5-C6 58°; C7-C8-S9-C10 62°; C8-S9-C10-C11 -95°; S9-C10-C11-C12 -66°; S2 on C5 equatorial; S9 on C8 axial; S18 on C8 equatorial; S20 on C21 equatorial | 0.000
- 2: H23-N1-S2-O3 -125°; N1-S2-C5-C6 -176°; C7-C8-S9-C10 62°; C8-S9-C10-C11 168°; S9-C10-C11-C12 -171°; S2 on C5 equatorial; S9 on C8 axial; S18 on C8 equatorial; S20 on C21 equatorial | 0.057
- 3: H23-N1-S2-O3 11°; N1-S2-C5-C6 -172°; C7-C8-S9-C10 61°; C8-S9-C10-C11 155°; S9-C10-C11-C12 58°; S2 on C5 equatorial; S9 on C8 axial; S18 on C8 equatorial; S20 on C21 equatorial | 0.057
- 4: H23-N1-S2-O3 7°; N1-S2-C5-C6 -174°; C7-C8-S9-C10 72°; C8-S9-C10-C11 -141°; S9-C10-C11-C12 68°; S2 on C5 equatorial; S9 on C8 axial; S18 on C8 equatorial; S20 on C21 equatorial | 0.075
- 5: H23-N1-S2-O3 -127°; N1-S2-C5-C6 -67°; C7-C8-S9-C10 61°; C8-S9-C10-C11 163°; S9-C10-C11-C12 -62°; S2 on C5 equatorial; S9 on C8 axial; S18 on C8 equatorial; S20 on C21 equatorial | 0.107

NS(=O)(=O)[C@@H]1CC[C@@]2(SC[C@H]3CCCSCC3)SCS[C@H]2S1:

- 1: H23-N1-S2-O3 -4°; N1-S2-C5-C6 -52°; C7-C8-S9-C10 -71°; C8-S9-C10-C11 -100°; S9-C10-C11-C12 172°; S2 on C5 axial; S9 on C8 equatorial; S18 on C8 axial; S20 on C21 equatorial | 0.000
- 2: H23-N1-S2-O3 -113°; N1-S2-C5-C6 -177°; C7-C8-S9-C10 69°; C8-S9-C10-C11 177°; S9-C10-C11-C12 53° | 0.105
- 3: H23-N1-S2-O3 15°; N1-S2-C5-C6 -175°; C7-C8-S9-C10 -178°; C8-S9-C10-C11 153°; S9-C10-C11-C12 165° | 0.108
- 4: H23-N1-S2-O3 117°; N1-S2-C5-C6 71°; C7-C8-S9-C10 70°; C8-S9-C10-C11 105°; S9-C10-C11-C12 61° | 0.124
- 5: H23-N1-S2-O3 134°; N1-S2-C5-C6 -68°; C7-C8-S9-C10 86°; C8-S9-C10-C11 -66°; S9-C10-C11-C12 180°; S2 on C5 equatorial; S9 on C8 axial; S18 on C8 equatorial; S20 on C21 axial | 0.140

NS(=O)(=O)[C@@H]1CC[C@@H]2[C@@H](CCO)CNC[C@H]2N1:

- 1: H18-N1-S2-O3 131°; N1-S2-C5-C6 -70°; C8-C9-C10-C11 55°; C9-C10-C11-O12 60°; C10-C11-O12-H31 -60°; hydrogen bond O12-H···N14 1.91 Å | 0.000
- 2: H18-N1-S2-O3 177°; N1-S2-C5-C6 -72°; C8-C9-C10-C11 -179°; C9-C10-C11-O12 174°; C10-C11-O12-H31 -60°; S2 on C5 axial; C9 on C8 equatorial; C15 on C16 equatorial; C7 on C8 equatorial; C10 on C9 equatorial; N17 on C16 equatorial | 0.004
- 3: H18-N1-S2-O3 -105°; N1-S2-C5-C6 -170°; C8-C9-C10-C11 56°; C9-C10-C11-O12 176°; C10-C11-O12-H31 59°; S2 on C5 axial; C9 on C8 equatorial; C15 on C16 equatorial; C7 on C8 equatorial; C10 on C9 equatorial; N17 on C16 equatorial | 0.068
- 4: H18-N1-S2-O3 6°; N1-S2-C5-C6 -72°; C8-C9-C10-C11 165°; C9-C10-C11-O12 -83°; C10-C11-O12-H31 26°; hydrogen bond O12-H···N14 1.97 Å | 0.125
- 5: H18-N1-S2-O3 -130°; N1-S2-C5-C6 -57°; C8-C9-C10-C11 -100°; C9-C10-C11-O12 176°; C10-C11-O12-H31 61°; S2 on C5 axial; C9 on C8 equatorial; C15 on C16 equatorial; C7 on C8 equatorial; C10 on C9 equatorial; N17 on C16 equatorial | 0.170

NS(=O)(=O)[C@@H]1CC[C@@H]2[C@H](CCO)CNC[C@H]2N1:

- 1: H18-N1-S2-O3 -1°; N1-S2-C5-C6 -179°; C8-C9-C10-C11 103°; C9-C10-C11-O12 64°; C10-C11-O12-H31 -177°; S2 on C5 axial; C9 on C8 equatorial; C15 on C16 equatorial; C7 on C8 equatorial; C10 on C9 axial; N17 on C16 equatorial | 0.000
- 2: H18-N1-S2-O3 -2°; N1-S2-C5-C6 -180°; C8-C9-C10-C11 103°; C9-C10-C11-O12 68°; C10-C11-O12-H31 -67°; S2 on C5 axial; C9 on C8 equatorial; C15 on C16 equatorial; C7 on C8 equatorial; C10 on C9 axial; N17 on C16 equatorial | 0.038
- 3: H18-N1-S2-O3 131°; N1-S2-C5-C6 -71°; C8-C9-C10-C11 103°; C9-C10-C11-O12 67°; C10-C11-O12-H31 -65°; S2 on C5 axial; C9 on C8 equatorial; C15 on C16 equatorial; C7 on C8 equatorial; C10 on C9 axial; N17 on C16 equatorial | 0.038
- 4: H18-N1-S2-O3 4°; N1-S2-C5-C6 57°; C8-C9-C10-C11 178°; C9-C10-C11-O12 -173°; C10-C11-O12-H31 58°; S2 on C5 axial; C9 on C8 equatorial; C15 on C16 equatorial; C7 on C8 equatorial; C10 on C9 axial; N17 on C16 equatorial | 0.058
- 5: H18-N1-S2-O3 -1°; N1-S2-C5-C6 -180°; C8-C9-C10-C11 -60°; C9-C10-C11-O12 -175°; C10-C11-O12-H31 65°; S2 on C5 axial; C9 on C8 equatorial; C15 on C16 equatorial; C7 on C8 equatorial; C10 on C9 axial; N17 on C16 equatorial | 0.083